**Computed geometry and vibrations (isolated molecules, Å, at the energy minimum)**

**C=CBCCc1ccccc1, C10H13B**

24
C=CBCCc1ccccc1 C10H13B
H 1.88 1.55 -1.49
H -0.91 2.43 2.49
H 1.91 -1.07 1.13
C -1.67 -2.32 -1.05
H -3.70 -2.95 -1.11
C -2.84 -2.69 -0.51
H -1.60 -2.30 -2.13
H -2.96 -2.72 0.57
C 0.92 -1.51 -0.74
H 0.83 -1.07 -1.74
H 0.76 3.73 -1.23
H 0.22 0.25 2.23
B -0.47 -1.92 -0.16
C 1.26 1.74 -0.62
H 1.45 -2.46 -0.89
C 0.34 1.01 1.47
C -0.30 2.24 1.61
C 1.13 0.75 0.35
C -0.15 3.22 0.64
H 2.77 -0.46 -0.28
H -0.62 -2.00 1.03
C 1.77 -0.60 0.16
H -0.64 4.18 0.76
C 0.63 2.97 -0.48

Vibrational wavenumbers, cm⁻¹: 22, 25, 75, 110, 141, 168, 254, 343, 385, 404, 410, 498, 531, 555, 604, 629, 711, 765, 792, 851, 860, 919, 939, 945, 986, 999, 1004, 1010, 1011, 1020, 1045, 1051, 1082, 1114, 1130, 1160, 1173, 1198, 1219, 1236, 1317, 1331, 1354, 1360, 1371, 1428, 1460, 1488, 1500, 1533, 1632, 1642, 1654, 2573, 2962, 3040, 3050, 3088, 3123, 3134, 3166, 3174, 3186, 3194, 3207, 3218
Zero-point energy: 530 kJ/mol
Entropy at 298.15 K (vibrations below 60 cm^-1 counted as 60): 435.6 J/(mol K)
Rotational constants (GHz): 1.760, 0.612, 0.539

**CN(C)C[C@@H](F)CO, C5H12FNO**

20
CN(C)C[C@@H](F)CO C5H12FNO
C 0.96 0.02 -1.97
C -0.46 0.67 1.43
H -1.55 -0.74 -0.29
H 0.17 1.71 -0.30
H -2.18 1.42 0.41
C 0.46 0.80 0.23
H 0.44 0.87 -2.40
N 0.36 -0.33 -0.69
H -0.19 -0.17 2.06
O -2.20 -0.66 0.43
H 2.02 0.27 -1.87
H -2.53 0.64 1.95
H 2.07 -1.33 0.08
H 0.87 -0.83 -2.65
C -1.92 0.57 1.05
H 1.50 0.94 0.58
F -0.28 1.83 2.19
C 1.01 -1.51 -0.14
H 0.52 -1.83 0.77
H 0.94 -2.33 -0.86

Vibrational wavenumbers, cm⁻¹: 71, 106, 152, 185, 250, 255, 294, 327, 391, 412, 453, 481, 528, 696, 878, 912, 930, 1062, 1067, 1072, 1099, 1107, 1126, 1161, 1183, 1215, 1260, 1303, 1317, 1336, 1360, 1412, 1431, 1448, 1473, 1484, 1497, 1498, 1508, 1514, 1519, 1526, 2960, 2964, 2968, 3002, 3070, 3086, 3087, 3096, 3110, 3133, 3141, 3631
Zero-point energy: 464 kJ/mol
Entropy at 298.15 K (vibrations below 60 cm^-1 counted as 60): 389.5 J/(mol K)
Rotational constants (GHz): 2.681, 1.387, 1.136

**CSCC(=O)Nc1cccc(N(C)C)c1, C11H16N2OS**

31
CSCC(=O)Nc1cccc(N(C)C)c1 C11H16N2OS
H 1.20 1.62 -2.90
H -1.49 0.73 2.48
H 0.38 -0.09 -1.26
H -1.72 -4.87 1.15
C -0.62 0.21 0.58
H -2.54 -3.61 -1.00
H 1.82 3.12 1.22
C -1.89 -3.99 1.76
C 2.11 1.25 -2.41
C 0.35 0.50 -0.37
O -0.97 -1.75 -1.61
H -1.02 -3.34 1.73
H -3.69 -2.28 -0.97
C 2.97 3.06 -0.98
H 2.07 0.17 -2.38
H -2.07 -4.29 2.79
C -1.67 -1.72 -0.61
H 3.72 3.10 -1.77
C -0.72 0.96 1.75
S -3.36 -3.11 1.20
C -2.83 -2.71 -0.47
H 0.10 2.59 2.86
N -1.55 -0.83 0.41
H 3.48 3.15 -0.03
C 1.27 1.54 -0.15
N 2.27 1.79 -1.07
H 2.97 1.54 -3.00
H 2.30 3.92 -1.09
H -2.20 -0.98 1.17
C 0.17 2.00 1.96
C 1.15 2.30 1.03

Vibrational wavenumbers, cm⁻¹: 23, 41, 62, 68, 97, 108, 130, 147, 172, 178, 201, 257, 262, 284, 289, 366, 394, 423, 461, 491, 502, 552, 573, 632, 673, 682, 702, 730, 752, 775, 808, 855, 879, 888, 923, 972, 974, 982, 1000, 1013, 1028, 1087, 1124, 1134, 1155, 1181, 1192, 1196, 1245, 1263, 1273, 1277, 1341, 1361, 1362, 1386, 1442, 1450, 1477, 1478, 1491, 1494, 1498, 1507, 1519, 1530, 1539, 1585, 1637, 1662, 1743, 2983, 2993, 3045, 3066, 3087, 3094, 3125, 3134, 3135, 3143, 3151, 3177, 3195, 3230, 3280, 3545
Zero-point energy: 678 kJ/mol
Entropy at 298.15 K (vibrations below 60 cm^-1 counted as 60): 538.0 J/(mol K)
Rotational constants (GHz): 1.157, 0.248, 0.216

**CO[C@@H]1CN(/C=N\O)C[C@]1(C)Cl, C7H13ClN2O2**

25
CO[C@@H]1CN(/C=N\O)C[C@]1(C)Cl C7H13ClN2O2
N -1.23 -0.16 -0.81
C -2.11 0.34 -1.73
H 0.74 -1.30 0.73
O 1.98 0.33 0.74
H -1.11 0.53 3.33
H -0.32 -1.00 2.93
C -1.61 -0.12 0.60
O -0.81 -0.17 -3.48
C 3.03 -0.33 0.07
C 0.23 -0.07 -0.97
H 0.65 0.45 3.20
C 0.73 -0.23 0.47
N -2.02 0.41 -3.01
H -3.04 0.71 -1.33
H -2.47 0.53 0.77
C -0.37 0.40 1.32
H 3.96 0.12 0.40
H -0.90 -0.04 -4.42
H -1.84 -1.12 0.98
Cl -0.31 2.19 1.11
H 2.95 -0.22 -1.02
H 0.52 0.91 -1.35
C -0.28 0.08 2.79
H 0.60 -0.83 -1.64
H 3.04 -1.40 0.31

Vibrational wavenumbers, cm⁻¹: 43, 66, 77, 131, 140, 196, 205, 219, 233, 254, 289, 308, 323, 363, 388, 478, 484, 556, 561, 602, 628, 795, 845, 887, 900, 931, 938, 996, 1011, 1047, 1100, 1131, 1167, 1170, 1185, 1208, 1214, 1238, 1254, 1268, 1320, 1338, 1352, 1373, 1398, 1405, 1414, 1418, 1485, 1493, 1503, 1503, 1512, 1516, 1525, 1723, 2953, 3003, 3011, 3043, 3058, 3068, 3106, 3122, 3138, 3145, 3149, 3181, 3855
Zero-point energy: 544 kJ/mol
Entropy at 298.15 K (vibrations below 60 cm^-1 counted as 60): 471.1 J/(mol K)
Rotational constants (GHz): 1.112, 0.610, 0.482

**O=C1OC[C@@H](OC(F)(F)F)[C@@H]1C(F)F, C6H5F5O3**

19
O=C1OC[C@@H](OC(F)(F)F)[C@@H]1C(F)F C6H5F5O3
H 1.31 -1.28 1.26
O -1.56 -2.55 -1.11
F 2.61 1.66 -0.28
C -1.93 -0.43 1.07
C -1.07 -0.36 -0.17
F -2.22 0.82 1.49
C 0.30 0.24 0.08
H 2.17 -0.85 -0.24
C -0.78 -1.78 -0.65
H -2.86 -0.97 0.91
F 0.92 2.97 -0.13
F 1.78 2.55 -2.06
O 0.64 0.99 -1.10
F -1.24 -1.04 2.07
H 0.34 0.88 0.95
H -1.61 0.18 -0.94
O 0.53 -2.06 -0.48
C 1.47 2.02 -0.89
C 1.20 -0.99 0.22

Vibrational wavenumbers, cm⁻¹: 37, 43, 70, 84, 123, 137, 173, 207, 262, 316, 356, 440, 478, 519, 533, 601, 631, 658, 672, 697, 755, 793, 867, 903, 938, 969, 1031, 1068, 1114, 1124, 1133, 1165, 1197, 1210, 1246, 1269, 1271, 1313, 1324, 1336, 1398, 1401, 1415, 1444, 1514, 1856, 3090, 3124, 3126, 3132, 3172
Zero-point energy: 321 kJ/mol
Entropy at 298.15 K (vibrations below 60 cm^-1 counted as 60): 466.6 J/(mol K)
Rotational constants (GHz): 1.071, 0.458, 0.387

**O=C1OC[C@@H](OC(F)(F)F)[C@H]1C(F)F, C6H5F5O3**

19
O=C1OC[C@@H](OC(F)(F)F)[C@H]1C(F)F C6H5F5O3
C -0.59 0.19 -0.16
H -1.50 -0.29 -0.49
H -0.90 -0.47 1.85
H -0.61 2.30 -0.73
F -0.72 -1.26 -2.55
O 0.31 1.98 1.08
O 1.67 0.84 2.45
C 0.71 -1.63 1.10
F 0.86 -2.11 2.35
C -0.06 -0.33 1.16
C 0.03 -0.16 -2.40
F 1.09 -0.26 -3.18
C -0.74 1.68 0.15
H -1.71 1.87 0.61
F -0.03 -2.53 0.41
C 0.76 0.85 1.67
H 1.69 -1.54 0.63
F -0.71 0.87 -2.82
O 0.45 -0.01 -1.13

Vibrational wavenumbers, cm⁻¹: 39, 50, 72, 76, 126, 154, 181, 202, 295, 322, 369, 427, 470, 482, 568, 592, 607, 629, 632, 684, 737, 800, 862, 912, 956, 990, 1027, 1094, 1100, 1130, 1144, 1174, 1187, 1203, 1248, 1260, 1273, 1306, 1323, 1335, 1385, 1400, 1424, 1449, 1516, 1869, 3068, 3070, 3137, 3138, 3169
Zero-point energy: 321 kJ/mol
Entropy at 298.15 K (vibrations below 60 cm^-1 counted as 60): 465.4 J/(mol K)
Rotational constants (GHz): 1.005, 0.523, 0.398